**Effects of one substituent, computed (isolated molecules, 298.15 K, machine-learned potential, ±0.5 kcal/mol)**

Bond dissociation enthalpy

| substituent | molecule | product | bond dissociation enthalpy (kcal/mol) |
| --- | --- | --- | --- |
| phenyl | O=C(NCCl)NCc1ccccc1 | O=[C]NCc1ccccc1 + [NH]CCl | 94.5 |
| aminomethyl | NCCNC(=O)NCCl | NCCN[C]=O + [NH]CCl | 94.4 |
| tert-butyl | CC(C)(C)CNC(=O)NCCl | CC(C)(C)CN[C]=O + [NH]CCl | 94.4 |
| nitro | O=C(NCCl)NC[N+](=O)[O-] | O=[C]NC[N+](=O)[O-] + [NH]CCl | 97.1 |
| fluoro | O=C(NCF)NCCl | O=[C]NCF + [NH]CCl | 95.7 |
| ethynyl | C#CCNC(=O)NCCl | C#CCN[C]=O + [NH]CCl | 94.5 |
| cyclopropyl | O=C(NCCl)NCC1CC1 | O=[C]NCC1CC1 + [NH]CCl | 94.4 |
| carbamoyl | NC(=O)CNC(=O)NCCl | NC(=O)CN[C]=O + [NH]CCl | 95.4 |
| isopropyl | CC(C)CNC(=O)NCCl | CC(C)CN[C]=O + [NH]CCl | 94.6 |
| trifluoromethyl | O=C(NCCl)NCC(F)(F)F | O=[C]NCC(F)(F)F + [NH]CCl | 95.6 |
| methyl | CCNC(=O)NCCl | CCN[C]=O + [NH]CCl | 94.2 |
| hydroxy | O=C(NCO)NCCl | O=[C]NCO + [NH]CCl | 96.5 |
| bromo | O=C(NCCl)NCBr | O=[C]NCBr + [NH]CCl | 95.8 |
| acetyl | CC(=O)CNC(=O)NCCl | CC(=O)CN[C]=O + [NH]CCl | 95.2 |
| dimethylamino | CN(C)CNC(=O)NCCl | CN(C)CN[C]=O + [NH]CCl | 95.5 |
| acetamido | CC(=O)NCNC(=O)NCCl | CC(=O)NCN[C]=O + [NH]CCl | 96.4 |
| hydroxymethyl | O=C(NCCl)NCCO | O=[C]NCCO + [NH]CCl | 95.1 |
| formyl | O=CCNC(=O)NCCl | O=[C]NCC=O + [NH]CCl | 95.4 |
| cyano | N#CCNC(=O)NCCl | N#CCN[C]=O + [NH]CCl | 95.5 |
| methoxy | COCNC(=O)NCCl | COCN[C]=O + [NH]CCl | 94.8 |

| substituent | molecule | product | bond dissociation enthalpy (kcal/mol) |
| --- | --- | --- | --- |
| ethyl | CCc1ncccc1C(C)(C)C | CCc1nc[c]cc1C(C)(C)C + [H] | 112.9 |
| methyl | Cc1ncccc1C(C)(C)C | Cc1nc[c]cc1C(C)(C)C + [H] | 113.0 |
| nitro | CC(C)(C)c1cccnc1[N+](=O)[O-] | CC(C)(C)c1c[c]cnc1[N+](=O)[O-] + [H] | 113.8 |
| vinyl | C=Cc1ncccc1C(C)(C)C | C=Cc1nc[c]cc1C(C)(C)C + [H] | 113.1 |
| hydroxy | CC(C)(C)c1cccnc1O | CC(C)(C)c1c[c]cnc1O + [H] | 114.3 |
| isopropyl | CC(C)c1ncccc1C(C)(C)C | CC(C)c1nc[c]cc1C(C)(C)C + [H] | 112.9 |
| carbamoyl | CC(C)(C)c1cccnc1C(N)=O | CC(C)(C)c1c[c]cnc1C(N)=O + [H] | 113.1 |
| H | CC(C)(C)c1cccnc1 | CC(C)(C)c1c[c]cnc1 + [H] | 112.7 |
| dimethylamino | CN(C)c1ncccc1C(C)(C)C | CN(C)c1nc[c]cc1C(C)(C)C + [H] | 113.2 |
| acetoxy | CC(=O)Oc1ncccc1C(C)(C)C | CC(=O)Oc1nc[c]cc1C(C)(C)C + [H] | 113.9 |
| acetyl | CC(=O)c1ncccc1C(C)(C)C | CC(=O)c1nc[c]cc1C(C)(C)C + [H] | 113.0 |
| ethynyl | C#Cc1ncccc1C(C)(C)C | C#Cc1nc[c]cc1C(C)(C)C + [H] | 113.0 |
| methoxycarbonyl | COC(=O)c1ncccc1C(C)(C)C | COC(=O)c1nc[c]cc1C(C)(C)C + [H] | 112.9 |
| cyano | CC(C)(C)c1cccnc1C#N | CC(C)(C)c1c[c]cnc1C#N + [H] | 113.3 |
| formyl | CC(C)(C)c1cccnc1C=O | CC(C)(C)c1c[c]cnc1C=O + [H] | 113.0 |
| bromo | CC(C)(C)c1cccnc1Br | CC(C)(C)c1c[c]cnc1Br + [H] | 113.6 |
| methoxy | COc1ncccc1C(C)(C)C | COc1nc[c]cc1C(C)(C)C + [H] | 114.2 |
| aminomethyl | CC(C)(C)c1cccnc1CN | CC(C)(C)c1c[c]cnc1CN + [H] | 113.0 |
| carboxy | CC(C)(C)c1cccnc1C(=O)O | CC(C)(C)c1c[c]cnc1C(=O)O + [H] | 113.7 |
| trifluoromethyl | CC(C)(C)c1cccnc1C(F)(F)F | CC(C)(C)c1c[c]cnc1C(F)(F)F + [H] | 113.2 |

Deprotonation enthalpy

| substituent | molecule | product | deprotonation enthalpy (kcal/mol) |
| --- | --- | --- | --- |
| trifluoromethyl | CC#CN(C(=O)O)C(F)(F)F | CC#CN(C(=O)[O-])C(F)(F)F | 324.4 |
| 4-chlorophenyl | CC#CN(C(=O)O)c1ccc(Cl)cc1 | CC#CN(C(=O)[O-])c1ccc(Cl)cc1 | 326.8 |
| 4-cyanophenyl | CC#CN(C(=O)O)c1ccc(C#N)cc1 | CC#CN(C(=O)[O-])c1ccc(C#N)cc1 | 320.8 |
| dihydroxyboryl | CC#CN(B(O)O)C(=O)O | CC#CN(B(O)O)C(=O)[O-] | 323.5 |
| cyanomethyl | CC#CN(CC#N)C(=O)O | CC#CN(CC#N)C(=O)[O-] | 326.8 |
| H | CC#CNC(=O)O | CC#CNC(=O)[O-] | 337.8 |